# Computed electron affinities of radicals (gas phase, 298.15 K, ±2 kJ/mol)

{"radical": "O=C([N]c1cccc(CO)c1)C1CCC1COc1ccccn1", "anion": "O=C([N-]c1cccc(CO)c1)C1CCC1COc1ccccn1", "electron_affinity_kj_per_mol": 271}
{"radical": "[O]Cc1cccc(NC(=O)C2CCC2COc2ccccn2)c1", "anion": "O=C(Nc1cccc(C[O-])c1)C1CCC1COc1ccccn1", "electron_affinity_kj_per_mol": 248}
{"radical": "O=C(Nc1cccc(CO)c1)[C]1CCC1COc1ccccn1", "anion": "O=C(Nc1cccc(CO)c1)[C-]1CCC1COc1ccccn1", "electron_affinity_kj_per_mol": 169}
{"radical": "[CH2]S(=O)c1ncccc1C=C", "anion": "C=Cc1cccnc1S([CH2-])=O", "electron_affinity_kj_per_mol": 195}
{"radical": "[NH]C(=O)CNC(=O)OCCc1ccccc1", "anion": "[NH-]C(=O)CNC(=O)OCCc1ccccc1", "electron_affinity_kj_per_mol": 327}
{"radical": "NC(=O)[CH]NC(=O)OCCc1ccccc1", "anion": "NC(=O)[CH-]NC(=O)OCCc1ccccc1", "electron_affinity_kj_per_mol": 179}
{"radical": "NC(=O)C[N]C(=O)OCCc1ccccc1", "anion": "NC(=O)C[N-]C(=O)OCCc1ccccc1", "electron_affinity_kj_per_mol": 315}
{"radical": "C=NC(=O)[CH]N", "anion": "C=NC(=O)[CH-]N", "electron_affinity_kj_per_mol": 133}
{"radical": "C=NC(=O)C[NH]", "anion": "C=NC(=O)C[NH-]", "electron_affinity_kj_per_mol": 133}
{"radical": "CC#C[CH]C(=O)C(O)O", "anion": "CC#C[CH-]C(=O)C(O)O", "electron_affinity_kj_per_mol": 238}
{"radical": "CC#CCC(=O)[C](O)O", "anion": "CC#CCC(=O)[C-](O)O", "electron_affinity_kj_per_mol": 118}
{"radical": "CC#CCC(=O)C([O])O", "anion": "CC#CCC(=O)C([O-])O", "electron_affinity_kj_per_mol": 279}